Geometry (computed, isolated molecules, Å, at the energy minimum)

C[C@H](c1nnno1)[C@H]1CNC[C@]2(C(F)F)CCC[C@H]12, C12H18F2N4O:

37
C[C@H](c1nnno1)[C@H]1CNC[C@]2(C(F)F)CCC[C@H]12
N -3.816 -0.567 -1.306
H 0.362 0.119 1.694
F 1.232 3.394 -0.184
C -0.262 -0.933 -1.525
H 3.351 1.740 0.067
H -0.443 2.351 -0.374
C -1.888 -0.128 0.232
H -0.637 -1.851 0.376
H 3.798 -0.603 0.062
H 3.667 -0.414 1.794
H 0.111 0.384 -3.039
N 0.104 0.383 -2.029
H 1.719 1.709 -2.007
H -3.228 0.436 1.838
O -3.196 -2.172 0.042
C 0.483 2.319 0.195
C 1.401 0.794 -1.508
N -4.621 -1.672 -1.488
N -4.305 -2.616 -0.740
H 1.726 -1.765 1.736
C 2.656 1.149 0.661
F 0.181 2.509 1.513
H 1.867 -1.859 -0.003
H 2.544 1.648 1.624
C 3.121 -0.302 0.860
C 0.657 -0.187 0.690
H -1.149 -1.276 -2.057
C 1.280 1.046 -0.004
H 2.178 0.035 -1.679
C 1.841 -1.164 0.835
C -2.985 -0.930 -0.377
C -0.540 -0.836 -0.023
H -2.082 -0.833 2.276
C -2.202 0.094 1.714
H -1.547 0.849 2.137
H 0.530 -1.674 -1.703
H -1.905 0.822 -0.300

Rotational constants (GHz): 0.728, 0.238, 0.226

O=C(Br)CC(=O)C(F)(F)F, C4H2BrF3O2:

12
O=C(Br)CC(=O)C(F)(F)F
C -1.787 0.842 0.559
C -0.463 0.731 -0.151
C 0.377 -0.377 0.450
H -0.617 0.545 -1.213
O 0.181 -0.885 1.516
O -2.104 1.692 1.314
F 1.119 -1.401 -1.534
F 2.280 0.258 -0.788
C 1.571 -0.815 -0.423
F 2.362 -1.653 0.211
H 0.077 1.672 -0.030
Br -2.996 -0.609 0.089

Rotational constants (GHz): 1.852, 0.464, 0.431

NS(=O)(=O)Cc1cccc([N+](=O)[O-])n1, C6H7N3O4S:

21
NS(=O)(=O)Cc1cccc([N+](=O)[O-])n1
O 0.260 -0.202 -3.938
C 1.100 0.310 -1.540
C 0.640 0.506 -0.129
H 1.113 2.596 -0.013
O -1.218 -2.552 1.544
H -0.939 -1.722 -1.219
O -1.324 0.781 -2.281
H 1.836 -0.488 -1.618
C -0.275 0.736 2.451
H 0.301 2.800 2.333
C -0.315 -0.424 1.701
C 0.254 1.853 1.816
H -0.647 0.754 3.462
O -1.071 -1.639 3.509
N 0.121 -0.570 0.472
S -0.271 -0.118 -2.618
C 0.711 1.741 0.510
H 1.513 1.225 -1.960
N -0.916 -1.646 2.297
N -0.747 -1.616 -2.210
H -0.125 -2.325 -2.570

Rotational constants (GHz): 1.170, 0.414, 0.331

O=C(O)CO[C@H]1C[C@H](Br)[C@@H]2CCCS[C@H]21, C10H15BrO3S:

30
O=C(O)CO[C@H]1C[C@H](Br)[C@@H]2CCCS[C@H]21
C -0.339 1.464 -3.629
H 2.797 0.371 -1.036
C 0.601 0.262 -0.990
H -1.752 2.185 -2.213
O -0.162 1.443 -1.221
H 0.738 -0.406 3.520
S -1.804 -0.688 0.153
H 0.164 0.965 1.530
C 0.587 -0.040 1.405
H 0.707 -0.289 -1.924
H 1.969 1.794 -0.415
H -1.518 -2.658 1.492
H 0.376 -1.629 -0.013
C 1.965 0.704 -0.424
C -1.049 1.358 -2.296
H -0.727 1.568 -5.454
H -1.634 0.433 -2.296
C 2.044 0.185 1.014
H -2.995 -1.770 1.862
C -1.928 -1.663 1.675
H 2.577 0.847 1.688
O 0.849 1.488 -3.797
H -1.675 -0.021 3.029
C -0.003 -0.611 0.120
C 0.277 -0.863 2.641
H 0.721 -1.855 2.530
O -1.234 1.515 -4.635
Br 3.089 -1.481 1.082
H -1.410 -1.605 3.748
C -1.229 -1.002 2.856

Rotational constants (GHz): 0.545, 0.270, 0.195

O=C(O)CO[C@H]1C[C@@H](Br)[C@H]2CCCS[C@H]21, C10H15BrO3S:

30
O=C(O)CO[C@H]1C[C@@H](Br)[C@H]2CCCS[C@H]21
C -1.094 -0.935 0.362
C -1.716 -0.420 -0.947
H -2.332 -1.197 -1.404
H -0.113 0.897 -1.554
C 1.457 0.366 2.028
H -2.252 1.931 1.402
H -1.204 0.421 -2.844
C -0.680 0.056 -1.961
H -0.915 0.150 2.245
O 3.264 0.859 0.497
H -1.070 2.161 0.118
H 1.260 0.912 2.956
C -1.683 1.421 0.629
C 2.881 0.622 1.607
H -3.450 0.268 0.123
H 1.847 -2.274 -1.471
C -2.581 0.698 -0.370
C -0.743 0.334 1.182
H -1.878 -1.460 0.917
H -0.254 -1.912 -2.739
S 0.188 -2.187 0.167
H 1.747 -0.633 -0.813
H 4.599 0.640 2.338
H 1.374 -0.706 2.234
C 0.294 -1.048 -2.353
Br -3.350 1.910 -1.684
C 1.165 -1.474 -1.183
O 0.596 0.769 0.999
O 3.701 0.514 2.672
H 0.942 -0.686 -3.153

Rotational constants (GHz): 0.718, 0.223, 0.200

O=C(O)CO[C@H]1C[C@@H](Br)[C@H]2CCCS[C@@H]21, C10H15BrO3S:

30
O=C(O)CO[C@H]1C[C@@H](Br)[C@H]2CCCS[C@@H]21
C 2.051 1.921 -0.658
O -1.907 -0.364 1.258
Br -2.187 -0.178 -2.630
H -0.671 1.022 -0.419
H 1.328 2.717 -0.842
H 1.208 -1.229 -1.197
H -0.758 -2.828 -0.338
C -0.785 -1.298 -1.833
O -0.981 0.336 4.653
H 0.317 1.226 -2.751
C 2.313 1.130 -1.933
C 0.449 -0.482 -1.469
O -1.017 -1.634 3.579
H 2.967 2.379 -0.289
C -1.238 -1.860 -0.488
C -1.180 -0.445 3.574
C 1.054 0.463 -2.488
S 1.440 0.894 0.706
C -0.760 -0.868 0.592
H -0.599 -2.055 -2.587
H -2.312 -2.002 -0.419
H -0.698 -0.249 5.367
H -0.863 1.160 2.219
H 2.722 1.809 -2.684
H -2.544 0.907 2.682
C 0.022 0.210 -0.178
C -1.626 0.396 2.396
H -0.113 -1.373 1.313
H 3.073 0.372 -1.732
H 1.295 -0.077 -3.406

Rotational constants (GHz): 0.543, 0.285, 0.209